Calculated reaction thermochemistry (isolated molecules, 298.15 K, from a machine-learned potential, ±3 kJ/mol):

reaction: type; heat of reaction (kJ/mol); Gibbs energy of reaction (kJ/mol)
CC(=O)NC1CCC(=O)C(Cl)C1 + C#N → CC(=O)NC1CCC(O)(C#N)C(Cl)C1: addition of hydrogen cyanide to the carbonyl group; -58.1; -9.8